# Conformers of C#C[C@H]1CCC=C1C(F)F, calculated (isolated molecules, atoms numbered as in the SMILES, hydrogens last, ±0.1 kcal/mol)

conformer: shape; relative energy (kcal/mol)
1: C6-C7-C8-F9 1°; 0.00
2: C6-C7-C8-F9 -126°; 0.13
3: C6-C7-C8-F9 -122°; 1.01
4: C6-C7-C8-F9 -125°; 1.40
5: C6-C7-C8-F9 118°; 1.90